Geometry and vibrations of CC(=O)N1CCCS[C@@H]1O[C@H]1CCC[C@H](NCc2ncccn2)C1, C17H26N4O2S (computed, gas phase, Å, at the energy minimum)

Vibrational wavenumbers, cm⁻¹: 22, 36, 43, 56, 66, 74, 90, 95, 106, 135, 140, 161, 193, 197, 233, 244, 256, 266, 278, 302, 346, 354, 372, 389, 403, 408, 429, 452, 464, 474, 487, 526, 562, 584, 616, 623, 641, 662, 673, 695, 734, 760, 764, 806, 816, 828, 845, 855, 865, 876, 883, 904, 928, 935, 971, 982, 995, 1006, 1010, 1013, 1025, 1034, 1049, 1064, 1067, 1075, 1081, 1095, 1110, 1117, 1125, 1152, 1159, 1174, 1187, 1192, 1198, 1205, 1232, 1248, 1255, 1278, 1280, 1294, 1300, 1302, 1310, 1316, 1320, 1344, 1348, 1359, 1372, 1377, 1386, 1387, 1391, 1398, 1406, 1414, 1420, 1455, 1464, 1470, 1480, 1484, 1486, 1490, 1491, 1492, 1496, 1498, 1508, 1510, 1531, 1613, 1623, 1711, 3014, 3014, 3026, 3027, 3032, 3037, 3040, 3042, 3047, 3054, 3057, 3061, 3068, 3083, 3086, 3089, 3090, 3099, 3120, 3140, 3158, 3170, 3172, 3183, 3230, 3529
Zero-point energy: 269.1 kcal/mol
Entropy at 298.15 K (vibrations below 60 cm^-1 counted as 60): 653.8 J/(mol K)
Rotational constants (GHz): 0.290, 0.216, 0.157

50
C17H26N4O2S
C 1.293 1.328 -2.301
H -3.464 -0.148 1.457
C 1.177 -4.185 0.064
C 1.520 2.261 -0.242
H 2.409 -1.012 0.341
H -1.720 -2.598 -1.625
C -0.199 -1.893 0.543
H -0.883 2.885 0.027
H 1.334 2.662 1.834
H 2.590 -1.810 -1.227
H -2.820 3.503 2.065
C -3.040 0.379 0.598
N 0.645 -1.617 -0.605
O 1.086 -1.819 -2.819
H 3.072 0.444 -3.132
H 0.649 1.075 -3.133
H 0.243 0.546 1.693
C 2.056 -1.835 -0.283
C -1.215 -1.854 -2.236
N -0.525 3.076 0.954
O -1.467 -1.348 0.521
C 0.256 -1.783 -1.923
H 1.391 -5.167 0.480
H -1.302 -2.096 -3.290
H 3.241 -3.585 0.148
H 2.272 -3.056 1.514
H -1.691 -0.894 -2.043
H -1.173 0.156 2.667
C -3.317 1.872 0.724
H -3.504 -0.039 -0.297
H -0.720 2.490 2.911
H 1.311 4.067 0.801
C 3.365 1.338 -1.184
C 2.266 -3.185 0.431
H 0.367 -1.529 1.402
H -1.109 0.495 -0.350
C 2.634 0.983 -2.307
C 0.923 3.049 0.901
C -2.639 2.433 1.969
H -4.392 2.044 0.772
H 4.419 1.100 -1.103
C -0.838 0.688 1.771
N 2.821 1.971 -0.143
N 0.727 1.973 -1.277
H -3.059 1.940 2.850
S -0.435 -3.698 0.758
H -2.963 2.395 -0.168
C -1.133 2.191 1.945
H 1.093 -4.284 -1.018
C -1.551 0.090 0.566